Conformers of CC(C)(C)CC=C=Cc1ccc(N)cc1, computed (isolated molecules, atoms numbered as in the SMILES, hydrogens last, ±0.4 kJ/mol)

{"conformer": "1", "shape": "C1-C2-C5-C6 -177°; C2-C5-C6-C7 119°; C7-C8-C9-C10 0°; C11-C12-N13-H31 27°", "relative_energy_kj_per_mol": 0.00}
{"conformer": "2", "shape": "C1-C2-C5-C6 55°; C2-C5-C6-C7 109°; C7-C8-C9-C10 -9°; C11-C12-N13-H31 -27°", "relative_energy_kj_per_mol": 0.59}
{"conformer": "3", "shape": "C1-C2-C5-C6 54°; C2-C5-C6-C7 105°; C7-C8-C9-C10 -11°; C11-C12-N13-H31 156°", "relative_energy_kj_per_mol": 0.74}
{"conformer": "4", "shape": "C1-C2-C5-C6 -62°; C2-C5-C6-C7 112°; C7-C8-C9-C10 2°; C11-C12-N13-H31 27°", "relative_energy_kj_per_mol": 0.92}
{"conformer": "5", "shape": "C1-C2-C5-C6 176°; C2-C5-C6-C7 106°; C7-C8-C9-C10 176°; C11-C12-N13-H31 -27°", "relative_energy_kj_per_mol": 1.00}